Bonds broken and formed, calculated (gas phase, 298.15 K, bond dissociation enthalpies in kJ/mol, machine-learned potential, ±2 kJ/mol):

CC(N)(C#N)Cc1ccccc1 + hydrogen peroxide (OO) → methanol (CO) + N#CC(N)(O)Cc1ccccc1: ΔH -206.3 kJ/mol
  broken: C-C in CC(N)(C#N)Cc1ccccc1 314.6, O-O in hydrogen peroxide (OO) 209.5
  formed: C-O in methanol (CO) 384.1, C-O in N#CC(N)(O)Cc1ccccc1 346.3